Calculated conformers (gas phase, atoms numbered as in the SMILES, hydrogens last, from a machine-learned potential, ±0.1 kcal/mol):

CC(=O)OCCc1cccc([N+](=O)[O-])c1

conformer: shape | ΔE (kcal/mol)
1: C1-C2-O4-C5 -176°; C2-O4-C5-C6 76°; O4-C5-C6-C7 54°; C5-C6-C7-C8 91°; C10-C11-N12-O13 -173° | 0.00
2: C1-C2-O4-C5 -180°; C2-O4-C5-C6 81°; O4-C5-C6-C7 -180°; C5-C6-C7-C8 84°; C10-C11-N12-O13 1° | 0.08
3: C1-C2-O4-C5 179°; C2-O4-C5-C6 -76°; O4-C5-C6-C7 -54°; C5-C6-C7-C8 96°; C10-C11-N12-O13 -1° | 0.32
4: C1-C2-O4-C5 179°; C2-O4-C5-C6 -81°; O4-C5-C6-C7 -177°; C5-C6-C7-C8 91°; C10-C11-N12-O13 -180° | 0.52

CC(=O)Oc1cccc(CCC=O)c1

1: C1-C2-O4-C5 180°; C2-O4-C5-C6 120°; C8-C9-C10-C11 -98°; C9-C10-C11-C12 76°; C10-C11-C12-O13 11° | 0.00
2: C1-C2-O4-C5 178°; C2-O4-C5-C6 125°; C8-C9-C10-C11 -93°; C9-C10-C11-C12 -179°; C10-C11-C12-O13 0° | 0.06
3: C1-C2-O4-C5 -178°; C2-O4-C5-C6 -99°; C8-C9-C10-C11 94°; C9-C10-C11-C12 79°; C10-C11-C12-O13 11° | 0.28
4: C1-C2-O4-C5 -180°; C2-O4-C5-C6 -66°; C8-C9-C10-C11 -85°; C9-C10-C11-C12 -77°; C10-C11-C12-O13 -12° | 0.47
5: C1-C2-O4-C5 -179°; C2-O4-C5-C6 123°; C8-C9-C10-C11 91°; C9-C10-C11-C12 -179°; C10-C11-C12-O13 1° | 0.58

CC(=O)Oc1cccc(CC[N+](=O)[O-])c1

1: C1-C2-O4-C5 -179°; C2-O4-C5-C6 129°; C8-C9-C10-C11 -90°; C9-C10-C11-N12 65°; C10-C11-N12-O13 -129° | 0.00
2: C1-C2-O4-C5 177°; C2-O4-C5-C6 121°; C8-C9-C10-C11 84°; C9-C10-C11-N12 62°; C10-C11-N12-O13 -127° | 0.08
3: C1-C2-O4-C5 180°; C2-O4-C5-C6 122°; C8-C9-C10-C11 -96°; C9-C10-C11-N12 -180°; C10-C11-N12-O13 86° | 0.18
4: C1-C2-O4-C5 179°; C2-O4-C5-C6 -70°; C8-C9-C10-C11 88°; C9-C10-C11-N12 -180°; C10-C11-N12-O13 -93° | 0.55

CC(=O)c1cccc(CCBr)c1

1: C1-C2-C4-C5 3°; C7-C8-C9-C10 92°; C8-C9-C10-Br11 -179° | 0.00
2: C1-C2-C4-C5 1°; C7-C8-C9-C10 101°; C8-C9-C10-Br11 -67° | 0.05
3: C1-C2-C4-C5 180°; C7-C8-C9-C10 86°; C8-C9-C10-Br11 -180° | 0.17
4: C1-C2-C4-C5 176°; C7-C8-C9-C10 -82°; C8-C9-C10-Br11 -67° | 0.21

CC(=O)c1cccc(CCC2CC2)c1

1: C1-C2-C4-C5 -2°; C7-C8-C9-C10 -78°; C8-C9-C10-C11 -63°; C9-C10-C11-C12 -152° | 0.00
2: C1-C2-C4-C5 3°; C7-C8-C9-C10 100°; C8-C9-C10-C11 -63°; C9-C10-C11-C12 -81° | 0.04
3: C1-C2-C4-C5 -179°; C7-C8-C9-C10 79°; C8-C9-C10-C11 63°; C9-C10-C11-C12 151° | 0.04
4: C1-C2-C4-C5 -178°; C7-C8-C9-C10 101°; C8-C9-C10-C11 -63°; C9-C10-C11-C12 -151° | 0.14
5: C1-C2-C4-C5 -1°; C7-C8-C9-C10 -90°; C8-C9-C10-C11 -179°; C9-C10-C11-C12 -85° | 0.22

CC(=O)c1cccc(CCCN)c1

1: C1-C2-C4-C5 180°; C7-C8-C9-C10 83°; C8-C9-C10-C11 60°; C9-C10-C11-N12 58°; C10-C11-N12-H26 64° | 0.00
2: C1-C2-C4-C5 -2°; C7-C8-C9-C10 -98°; C8-C9-C10-C11 61°; C9-C10-C11-N12 59°; C10-C11-N12-H26 -177° | 0.15
3: C1-C2-C4-C5 -2°; C7-C8-C9-C10 -83°; C8-C9-C10-C11 -62°; C9-C10-C11-N12 -59°; C10-C11-N12-H26 -72° | 0.46
4: C1-C2-C4-C5 0°; C7-C8-C9-C10 90°; C8-C9-C10-C11 -178°; C9-C10-C11-N12 65°; C10-C11-N12-H26 -172° | 0.92
5: C1-C2-C4-C5 179°; C7-C8-C9-C10 90°; C8-C9-C10-C11 178°; C9-C10-C11-N12 -65°; C10-C11-N12-H26 -71° | 1.05